Isomers of C6H5ClN2, computed (isolated molecules, 298.15 K, from a machine-learned potential, ±1.7 kJ/mol)

{"isomer": "C=Cc1ncc(Cl)cn1", "delta_h_relative_to_the_lowest_isomer_listed_kj_per_mol": 0}
{"isomer": "C=Cc1cnc(Cl)nc1", "delta_h_relative_to_the_lowest_isomer_listed_kj_per_mol": 4}